# Tautomers (computed, isolated molecules, 298.15 K, machine-learned potential, ±2 kJ/mol)

| tautomer A | tautomer B | ΔH (A to B) (kJ/mol) | ΔG (A to B) (kJ/mol) |
| --- | --- | --- | --- |
| C=C(O)NCNS(=O)(=O)C=C(C)O | CC(=O)CS(=O)(=O)NCNC(C)=O | -146.2 | -147.2 |
| CC(=O)NCNS(=O)(=O)C=C(C)O | CC(=O)CS(=O)(=O)NCNC(C)=O | -18.4 | -18.6 |
| CC(=O)CS(=O)(=O)NCN=C(C)O | CC(=O)CS(=O)(=O)NCNC(C)=O | -63.1 | -64.4 |
| C=C(O)NCNS(=O)(=O)CC(C)=O | CC(=O)CS(=O)(=O)NCNC(C)=O | -122.9 | -125.9 |